Computed enthalpies of isomers (isolated molecules, 298.15 K):

**C8H11BO2 (±0.5 kcal/mol)**

| isomer | relative enthalpy (kcal/mol) |
| --- | --- |
| CC(=O)CCBc1ccco1 | 97.8 |
| CC#C/C=C(\B(O)O)C1CC1 | 68.1 |
| COc1ccc(CBO)cc1 | 58.0 |
| OB(O)C1=C[C@@H]2C=CC[C@H]1C2 | 26.6 |
| OB(O)CCc1ccccc1 | 2.7 |
| CCc1ccc(B(O)O)cc1 | 0.0 |

**C10H18N4O3S (±0.8 kcal/mol)**

| isomer | relative enthalpy (kcal/mol) |
| --- | --- |
| COc1cnc(S(C)(=O)=O)nc1N(N)C(C)(C)C | 44.4 |
| C[C@@](O)(NC(=O)CN)c1sc(NO)cc1CCN | 30.6 |
| Cc1nc(OCC2CNCNC2)[nH]c1S(C)(=O)=O | 17.3 |
| NS(=O)(=O)[C@@H]1CC[C@]23CN(C=O)CN[C@@H]2NC[C@H]13 | 0.0 |

**C8H16OSSi (±0.2 kcal/mol)**

| isomer | relative enthalpy (kcal/mol) |
| --- | --- |
| C=C(/C=C\[S@@](C)=O)[Si](C)(C)C | 4.0 |
| C=C(/C=C/[S@@](C)=O)[Si](C)(C)C | 0.0 |

**C14H26F3NO3Si (±0.3 kcal/mol)**

| isomer | relative enthalpy (kcal/mol) |
| --- | --- |
| CN[C@@]1(C(=O)O)CCC[C@@]1(OC(F)(F)F)C(C)(C)[Si](C)(C)C | 1.8 |
| CN[C@@]1(C(=O)O)CCC[C@]1(OC(F)(F)F)C(C)(C)[Si](C)(C)C | 0.0 |

**C9H12ClN (±0.5 kcal/mol)**

| isomer | relative enthalpy (kcal/mol) |
| --- | --- |
| CN(C)c1cccc(CCl)c1 | 16.4 |
| ClCNCCc1ccccc1 | 8.2 |
| CCCNc1cccc(Cl)c1 | 7.9 |
| NC[C@@H](CCl)c1ccccc1 | 7.1 |
| NCCCc1cccc(Cl)c1 | 7.0 |
| NCc1cccc(CCCl)c1 | 6.8 |
| CCc1cccc(NCCl)c1 | 4.6 |
| N[C@@H](Cl)CCc1ccccc1 | 0.0 |

**C12H16N2O2 (±0.7 kcal/mol)**

| isomer | relative enthalpy (kcal/mol) |
| --- | --- |
| C=C(C)[C@@H](CN)Cc1ccc([N+](=O)[O-])cc1 | 89.7 |
| CC(=O)CCN(C=O)Cc1ccc(N)cc1 | 10.0 |
| CC(=O)CNC(=O)NCCc1ccccc1 | 0.4 |
| CC(=O)NCN(C=O)CCc1ccccc1 | 0.0 |

**C7H5NO3 (±0.5 kcal/mol)**

| isomer | relative enthalpy (kcal/mol) |
| --- | --- |
| O=Cc1ccccc1[N+](=O)[O-] | 4.3 |
| O=Cc1ccc([N+](=O)[O-])cc1 | 0.0 |

**C5H6F2O2 (±0.19 kcal/mol)**

| isomer | relative enthalpy (kcal/mol) |
| --- | --- |
| O=CC/C(O)=C\C(F)F | 1.7 |
| O=CC/C(O)=C/C(F)F | 0.0 |